**Conformers (computed, isolated molecules, atoms numbered as in the SMILES, hydrogens last, machine-learned potential, ±0.4 kJ/mol)**

**C=Cc1nc(C2CC2)cs1**

conformer	shape	ΔE (kJ/mol)
1	C1-C2-C3-N4 -180°; N4-C5-C6-C7 -145°	0.0
2	C1-C2-C3-N4 -1°; N4-C5-C6-C7 -143°	0.9
3	C1-C2-C3-N4 -179°; N4-C5-C6-C7 -111°	4.2
4	C1-C2-C3-N4 0°; N4-C5-C6-C7 -42°	5.3

**COc1csnn1**

conformer	shape	ΔE (kJ/mol)
1	C1-O2-C3-C4 180°	0.0
2	C1-O2-C3-C4 0°	6.1

**CN[C@H](C(F)(F)F)[C@](C)(C[C@H](O)C(F)(F)F)n1nccn1**

conformer	shape	ΔE (kJ/mol)
1	C1-N2-C3-C4 -99°; N2-C3-C4-F5 -68°; N2-C3-C8-C9 -174°; C3-C8-C10-C11 -47°; C8-C10-C11-O12 -56°; hydrogen bond N2-H···O12 2.10 Å; hydrogen bond O12-H···N18 2.02 Å	0.0
2	C1-N2-C3-C4 -91°; N2-C3-C4-F5 -59°; N2-C3-C8-C9 -175°; C3-C8-C10-C11 178°; C8-C10-C11-O12 -81°	10.0
3	C1-N2-C3-C4 37°; N2-C3-C4-F5 165°; N2-C3-C8-C9 58°; C3-C8-C10-C11 -28°; C8-C10-C11-O12 -51°; hydrogen bond O12-H···N18 1.84 Å	12.2
4	C1-N2-C3-C4 -127°; N2-C3-C4-F5 -62°; N2-C3-C8-C9 -51°; C3-C8-C10-C11 169°; C8-C10-C11-O12 -83°; hydrogen bond N2-H···N18 2.21 Å	14.6
5	C1-N2-C3-C4 -68°; N2-C3-C4-F5 -40°; N2-C3-C8-C9 72°; C3-C8-C10-C11 -69°; C8-C10-C11-O12 -144°	18.0